**Conformers (calculated, gas phase, atoms numbered as in the SMILES, hydrogens last, ±0.1 kcal/mol)**

C=C[C@H](OC(=O)CF)c1ccc(OC)cc1

conformer,shape,energy above the lowest (kcal/mol)
1,C1-C2-C3-O4 2°; C2-C3-O4-C5 154°; C3-O4-C5-O6 -2°; O4-C5-C7-F8 7°; C2-C3-C9-C10 -134°,0.00
2,C1-C2-C3-O4 2°; C2-C3-O4-C5 154°; C3-O4-C5-O6 -1°; O4-C5-C7-F8 7°; C2-C3-C9-C10 46°,0.14
3,C1-C2-C3-O4 134°; C2-C3-O4-C5 154°; C3-O4-C5-O6 -4°; O4-C5-C7-F8 178°; C2-C3-C9-C10 -113°,0.70
4,C1-C2-C3-O4 -121°; C2-C3-O4-C5 158°; C3-O4-C5-O6 -4°; O4-C5-C7-F8 177°; C2-C3-C9-C10 -114°,1.07

C=C[C@H](OC(=O)CF)c1cccs1

conformer,shape,energy above the lowest (kcal/mol)
1,C1-C2-C3-O4 3°; C2-C3-O4-C5 153°; C3-O4-C5-O6 -2°; O4-C5-C7-F8 5°; C2-C3-C9-C10 -142°,0.00
2,C1-C2-C3-O4 -122°; C2-C3-O4-C5 153°; C3-O4-C5-O6 -2°; O4-C5-C7-F8 6°; C2-C3-C9-C10 -140°,0.88
3,C1-C2-C3-O4 -112°; C2-C3-O4-C5 87°; C3-O4-C5-O6 5°; O4-C5-C7-F8 -174°; C2-C3-C9-C10 -116°,0.93

C=C[C@H](OC(=O)CN(C)C)C(=O)OC

conformer,shape,energy above the lowest (kcal/mol)
1,C1-C2-C3-O4 4°; C2-C3-O4-C5 171°; C3-O4-C5-O6 -5°; O4-C5-C7-N8 -177°; C5-C7-N8-C9 65°,0.00
2,C1-C2-C3-O4 -132°; C2-C3-O4-C5 176°; C3-O4-C5-O6 -3°; O4-C5-C7-N8 -39°; C5-C7-N8-C9 -65°,0.68
3,C1-C2-C3-O4 2°; C2-C3-O4-C5 168°; C3-O4-C5-O6 -4°; O4-C5-C7-N8 35°; C5-C7-N8-C9 -170°,0.89
4,C1-C2-C3-O4 -132°; C2-C3-O4-C5 176°; C3-O4-C5-O6 -5°; O4-C5-C7-N8 172°; C5-C7-N8-C9 -70°,0.95
5,C1-C2-C3-O4 0°; C2-C3-O4-C5 165°; C3-O4-C5-O6 -3°; O4-C5-C7-N8 90°; C5-C7-N8-C9 62°,1.10

C=C[C@H](OC(=O)CN(C)C)C(F)(F)F

conformer,shape,energy above the lowest (kcal/mol)
1,C1-C2-C3-O4 -127°; C2-C3-O4-C5 129°; C3-O4-C5-O6 -3°; O4-C5-C7-N8 178°; C5-C7-N8-C9 65°,0.00
2,C1-C2-C3-O4 -4°; C2-C3-O4-C5 130°; C3-O4-C5-O6 -3°; O4-C5-C7-N8 -179°; C5-C7-N8-C9 64°,0.07
3,C1-C2-C3-O4 -126°; C2-C3-O4-C5 130°; C3-O4-C5-O6 -1°; O4-C5-C7-N8 -180°; C5-C7-N8-C9 71°,0.59
4,C1-C2-C3-O4 -3°; C2-C3-O4-C5 128°; C3-O4-C5-O6 -3°; O4-C5-C7-N8 178°; C5-C7-N8-C9 71°,0.65
5,C1-C2-C3-O4 -119°; C2-C3-O4-C5 97°; C3-O4-C5-O6 0°; O4-C5-C7-N8 -22°; C5-C7-N8-C9 168°,0.93

C=C[C@H](OC(=O)CN(C)C)OC(F)(F)F

conformer,shape,energy above the lowest (kcal/mol)
1,C1-C2-C3-O4 -119°; C2-C3-O4-C5 125°; C3-O4-C5-O6 -6°; O4-C5-C7-N8 174°; C5-C7-N8-C9 66°,0.00
2,C1-C2-C3-O4 -12°; C2-C3-O4-C5 131°; C3-O4-C5-O6 -8°; O4-C5-C7-N8 176°; C5-C7-N8-C9 -167°,0.64
3,C1-C2-C3-O4 126°; C2-C3-O4-C5 133°; C3-O4-C5-O6 -7°; O4-C5-C7-N8 177°; C5-C7-N8-C9 -166°,0.64
4,C1-C2-C3-O4 -124°; C2-C3-O4-C5 158°; C3-O4-C5-O6 -5°; O4-C5-C7-N8 -179°; C5-C7-N8-C9 65°,0.96
5,C1-C2-C3-O4 -110°; C2-C3-O4-C5 92°; C3-O4-C5-O6 0°; O4-C5-C7-N8 -46°; C5-C7-N8-C9 -65°,1.32

C=C[C@H](OC(=O)CN(C)C)Oc1ccccc1

conformer,shape,energy above the lowest (kcal/mol)
1,C1-C2-C3-O4 -112°; C2-C3-O4-C5 105°; C3-O4-C5-O6 -2°; O4-C5-C7-N8 178°; C5-C7-N8-C9 167°,0.00
2,C1-C2-C3-O4 -111°; C2-C3-O4-C5 104°; C3-O4-C5-O6 2°; O4-C5-C7-N8 -177°; C5-C7-N8-C9 -167°,0.05
3,C1-C2-C3-O4 -110°; C2-C3-O4-C5 100°; C3-O4-C5-O6 -1°; O4-C5-C7-N8 176°; C5-C7-N8-C9 -70°,0.06
4,C1-C2-C3-O4 -12°; C2-C3-O4-C5 117°; C3-O4-C5-O6 -1°; O4-C5-C7-N8 -89°; C5-C7-N8-C9 -61°,0.38